Enthalpies of homolysis, calculated (gas phase, 298.15 K, machine-learned potential, ±0.5 kcal/mol):

**NCCN=CCBr**

bond	radicals formed	enthalpy of homolysis (kcal/mol)
C-N	[NH2] + [CH2]CN=CCBr	87.6
C-C	[CH2]N + [CH2]N=CCBr	71.5
C-N	[CH2]CN + [N]=CCBr	78.8
C-C	[CH]=NCCN + [CH2]Br	89.9
C-Br	[CH2]C=NCCN + [Br]	59.2
N-H	[NH]CCN=CCBr + [H]	100.5
C-H	N[CH]CN=CCBr + [H]	92.8
C-H	NC[CH]N=CCBr + [H]	86.0
C-H	NCCN=[C]CBr + [H]	99.4
C-H	NCCN=C[CH]Br + [H]	89.0

**CC#CCC#N**

bond	radicals formed	enthalpy of homolysis (kcal/mol)
C-C	[CH3] + [C]#CCC#N	127.3
C-C	[C]#CC + [CH2]C#N	114.1
C-C	[CH2]C#CC + [C]#N	105.7
C-H	[CH2]C#CCC#N + [H]	91.9
C-H	CC#C[CH]C#N + [H]	83.1

**O=C(O)CC(=O)B(O)O**

bond	radicals formed	enthalpy of homolysis (kcal/mol)
C-O	O=[C]CC(=O)B(O)O + [OH]	109.0
C-C	O=[C]O + [CH2]C(=O)B(O)O	83.0
C-C	[CH2]C(=O)O + O=[C]B(O)O	74.4
C-B	O=[C]CC(=O)O + O[B]O	93.6
B-O	O=C(O)CC(=O)[B]O + [OH]	151.2
O-H	[O]C(=O)CC(=O)B(O)O + [H]	110.6
C-H	O=C(O)[CH]C(=O)B(O)O + [H]	90.3
O-H	[O]B(O)C(=O)CC(=O)O + [H]	110.1

**CC(=O)OC(=S)CCO**

bond	radicals formed	enthalpy of homolysis (kcal/mol)
C-C	[CH3] + O=[C]OC(=S)CCO	92.6
C-O	C[C]=O + [O]C(=S)CCO	64.1
C-O	CC([O])=O + OCC[C]=S	83.9
C-C	CC(=O)O[C]=S + [CH2]CO	88.9
C-C	[CH2]C(=S)OC(C)=O + [CH2]O	72.8
C-O	[CH2]CC(=S)OC(C)=O + [OH]	96.7
C-H	[CH2]C(=O)OC(=S)CCO + [H]	98.6
C-H	CC(=O)OC(=S)[CH]CO + [H]	85.6
C-H	CC(=O)OC(=S)C[CH]O + [H]	95.9
O-H	CC(=O)OC(=S)CC[O] + [H]	107.0